## Arch cut from silver chloride, Ag10Cl10, calculated

Root-mean-square spreads of the atoms along three axes (Å): as cut 7.0 × 3.0 × 0.0, relaxed 4.5 × 1.6 × 1.3

Energy released: 8.3 eV, ±2%

* * *

## Chair cut from silver chloride, Ag20Cl20

Root-mean-square spreads of the atoms along three axes (Å): as cut 4.9 × 3.4 × 2.9, relaxed 3.0 × 2.8 × 2.2

Energy released: 16.1 eV, ±2%

As cut (Å):
Ag -2.67 -5.36 -8.09
Cl -2.72 -5.42 -5.36
Ag -2.69 -5.41 -2.66
Cl -2.67 -5.42 0.02
Ag -2.72 -5.43 2.69
Cl -2.69 -5.38 5.35
Ag -2.70 -5.39 8.09
Ag -2.69 -2.71 0.03
Cl -2.71 -2.70 2.70
Ag -2.73 -2.71 5.39
Cl -2.71 -2.70 8.12
Cl -2.70 -0.03 0.01
Ag -2.70 0.02 2.72
Cl -2.67 -0.02 5.40
Ag -2.70 0.01 8.10
Cl -2.70 2.73 -8.10
Ag -2.67 2.67 -5.40
Cl -2.71 2.73 -2.72
Ag -2.71 2.68 0.02
Cl -2.71 2.69 2.69
Ag -2.72 2.70 5.39
Cl -2.73 2.68 8.13
Ag 0.00 -5.36 -0.03
Cl -0.01 -2.72 -0.02
Ag -0.02 0.00 0.01
Cl 0.03 2.73 0.00
Cl 2.71 -5.43 -0.03
Ag 2.71 -2.67 -0.00
Cl 2.74 -0.03 0.06
Ag 2.71 2.69 -0.01
Cl 5.42 -5.36 -8.10
Ag 5.40 -5.43 -5.38
Cl 5.42 -5.40 -2.71
Ag 5.40 -5.36 0.01
Cl 5.39 -2.74 0.01
Ag 5.37 0.01 -0.03
Ag 5.40 2.67 -8.08
Cl 5.39 2.66 -5.40
Ag 5.41 2.71 -2.71
Cl 5.40 2.69 0.02

Relaxed (Å):
Ag -0.77 -3.08 -4.73
Cl -2.98 -3.92 -4.29
Ag -1.75 -5.18 -2.69
Cl -0.50 -6.54 -1.17
Ag -1.27 -4.55 0.30
Cl -1.04 -4.50 2.81
Ag -1.36 -2.67 4.30
Ag -2.72 -1.99 -2.38
Cl -3.60 -3.61 -0.43
Ag -2.63 -1.91 0.92
Cl -1.62 -1.34 6.26
Cl -3.76 0.18 -1.28
Ag -2.05 1.05 0.26
Cl -1.56 -0.39 2.44
Ag -0.45 0.42 5.23
Cl -1.59 -0.28 -4.16
Ag -2.31 1.73 -2.70
Cl -1.57 4.03 -2.95
Ag -2.09 3.87 -0.67
Cl -2.84 3.44 1.54
Ag -0.92 2.67 2.75
Cl 0.81 2.27 4.40
Ag 1.65 -5.38 -0.87
Cl -0.14 -2.71 -1.40
Ag 0.50 -0.64 -0.26
Cl 0.47 1.80 0.15
Cl 2.57 -6.07 1.60
Ag 1.32 -3.96 1.96
Cl 2.02 -1.59 1.75
Ag 1.64 0.84 2.47
Cl 1.47 -2.48 -5.22
Ag 2.46 -3.05 -3.10
Cl 3.68 -4.10 -1.33
Ag 4.31 -4.39 1.48
Cl 6.10 -2.89 1.89
Ag 4.90 -0.87 1.77
Ag 0.68 -0.29 -3.36
Cl 2.94 -0.16 -2.56
Ag 3.32 0.70 -0.39
Cl 4.13 1.43 1.75

* * *

## Fish cut from silicon, H48Si41, heated, 1.5 ps at each temperature

temperature (K): 300, 700, 1100, 1600, 2200
bonds left from before heating: 100%, 100%, 100%, 100%, 98%
pieces: 1, 1, 1, 1, 1
outcome: holds its shape, holds its shape, holds its shape, holds its shape, holds its shape

* * *

## Heart cut from germanium, Ge40H42, heated, 1.5 ps at each temperature

temperature (K)  bonds left from before heating  pieces  outcome
300              100%                            1       holds its shape
700              100%                            1       holds its shape
1100             100%                            1       holds its shape
1600             100%                            1       holds its shape
2200             97%                             1       holds its shape

* * *

## Ladder cut from silicon carbide, C9H30Si9, heated, 1.5 ps at each temperature

temperature (K)	bonds left from before heating	pieces	outcome
300	100%	1	bends but holds
700	100%	1	bends but holds
1100	100%	1	bends but holds
1600	100%	1	bends but holds
2200	100%	1	bends but holds

* * *

## Starfish cut from silver chloride, Ag14Cl14

Root-mean-square spreads of the atoms along three axes (Å): as cut 4.2 × 3.8 × 1.2, relaxed 2.7 × 2.2 × 1.9

Energy released: 20.8 eV, ±2%

As cut (Å):
Cl (-8.10, -0.01, -0.01); Cl (-5.42, -8.09, 0.00); Ag (-5.39, 0.01, -0.03); Ag (-2.70, -8.09, 0.01); Cl (-2.69, -5.40, -0.02); Ag (-2.74, -2.68, 0.02); Ag (-2.69, 0.01, -2.69); Cl (-2.69, 0.03, -0.02); Ag (-2.69, -0.02, 2.70); Ag (-2.70, 2.74, 0.00); Cl (-2.73, 5.40, 0.01); Ag (-2.70, 8.12, -0.03); Ag (0.01, -2.70, -2.72); Cl (-0.01, -2.71, 0.00); Cl (-0.04, 0.00, -2.73); Ag (-0.00, -0.04, 0.02); Cl (0.01, 0.01, 2.72); Ag (0.01, 2.72, -2.69); Cl (-0.00, 2.69, 0.03); Ag (2.69, -2.68, 0.03); Cl (2.70, -0.00, -0.02); Ag (2.67, 2.72, -0.02); Ag (5.40, -5.41, -0.00); Cl (5.40, -2.69, -0.01); Cl (5.38, 2.73, -0.01); Ag (5.42, 5.40, 0.03); Cl (8.07, -5.41, -0.00); Cl (8.12, 5.40, -0.01)

Relaxed (Å):
Cl -2.96 -2.25 2.37
Cl -2.97 -0.94 -2.08
Ag -2.54 -0.53 0.36
Ag -1.77 -3.04 -1.72
Cl -0.80 -3.04 -4.32
Ag -1.22 -3.43 1.17
Ag -0.66 -0.67 -3.13
Cl 0.12 -0.01 -0.12
Ag -1.23 -0.72 3.12
Ag -0.19 2.46 2.66
Cl -2.85 1.44 2.01
Ag -2.04 2.56 0.06
Ag 2.26 -1.02 -1.35
Cl 1.10 -3.29 2.53
Cl 1.65 0.23 -3.53
Ag 1.68 -0.89 1.90
Cl 0.68 0.55 3.86
Ag 0.37 2.01 -2.46
Cl -1.40 3.58 -1.99
Ag 1.93 -3.54 0.29
Cl 3.80 -0.18 0.65
Ag 3.04 1.79 -0.42
Ag 1.15 -3.33 -3.03
Cl 3.18 -3.44 -1.77
Cl 2.50 3.74 -1.62
Ag 0.78 4.14 -0.02
Cl -0.46 -4.83 -0.71
Cl -0.58 4.68 1.85